Reaction enthalpies from bond strengths (computed, gas phase, 298.15 K, bond dissociation enthalpies in kcal/mol, from a machine-learned potential, ±0.5 kcal/mol):

COC(N)C(=O)OCC(F)(F)F + hydrogen fluoride (F) -> FCC(F)(F)F + COC(N)C(=O)O
Broken: C-O in COC(N)C(=O)OCC(F)(F)F 88.4, F-H in hydrogen fluoride (F) 136.3
Formed: C-F in FCC(F)(F)F 110.3, O-H in COC(N)C(=O)O 110.2
ΔH = 224.7 - 220.5 = 4.2 kcal/mol

COC(N)C(=O)OCCN + hydrogen chloride (Cl) -> COC(N)C(=O)OCCl + methylamine (CN)
Broken: C-C in COC(N)C(=O)OCCN 83.6, Cl-H in hydrogen chloride (Cl) 103.0
Formed: C-Cl in COC(N)C(=O)OCCl 82.7, C-H in methylamine (CN) 92.7
ΔH = 186.6 - 175.4 = 11.2 kcal/mol

COC(N)C(=O)OCCc1ccccc1 + methane (C) -> COC(C)N + O=COCCc1ccccc1
Broken: C-C in COC(N)C(=O)OCCc1ccccc1 86.6, C-H in methane (C) 104.7
Formed: C-C in COC(C)N 86.6, C-H in O=COCCc1ccccc1 99.1
ΔH = 191.3 - 185.7 = 5.6 kcal/mol

COC(N)C(=O)OCNC(C)=O + hydrogen ([H][H]) -> COCC(=O)OCNC(C)=O + ammonia (N)
Broken: C-N in COC(N)C(=O)OCNC(C)=O 79.4, H-H in hydrogen ([H][H]) 104.1
Formed: C-H in COCC(=O)OCNC(C)=O 87.4, N-H in ammonia (N) 107.2
ΔH = 183.5 - 194.6 = -11.1 kcal/mol

COC(N)C(=O)OCO + hydrogen ([H][H]) -> NC(O)C(=O)OCO + methane (C)
Broken: O-C in COC(N)C(=O)OCO 85.5, H-H in hydrogen ([H][H]) 104.1
Formed: O-H in NC(O)C(=O)OCO 109.0, C-H in methane (C) 104.7
ΔH = 189.6 - 213.7 = -24.1 kcal/mol

COC(N)C(=O)OCS + hydrogen bromide (Br) -> NBr + COCC(=O)OCS
Broken: N-C in COC(N)C(=O)OCS 79.1, Br-H in hydrogen bromide (Br) 87.2
Formed: N-Br in NBr 52.1, C-H in COCC(=O)OCS 87.5
ΔH = 166.3 - 139.6 = 26.7 kcal/mol